# Bonds broken and formed (computed, gas phase, 298.15 K, bond dissociation enthalpies in kcal/mol, ±0.5 kcal/mol)

CC(=O)OCCCCOO + Br (hydrogen bromide) -> CC(=O)OCCBr + CCOO
Broken: C-C in CC(=O)OCCCCOO 94.0, Br-H in Br (hydrogen bromide) 87.2
Formed: C-Br in CC(=O)OCCBr 71.1, C-H in CCOO 102.5
ΔH = 181.2 - 173.6 = 7.6 kcal/mol